**Conformers (computed, gas phase, atoms numbered as in the SMILES, hydrogens last, ±0.4 kJ/mol)**

COC/N=C\SC:

conformer: shape, ΔE (kJ/mol)
1: C1-O2-C3-N4 -66°; O2-C3-N4-C5 -175°; N4-C5-S6-C7 179°, 0.0
2: C1-O2-C3-N4 -74°; O2-C3-N4-C5 -31°; N4-C5-S6-C7 -173°, 3.2
3: C1-O2-C3-N4 179°; O2-C3-N4-C5 180°; N4-C5-S6-C7 -180°, 8.5
4: C1-O2-C3-N4 -171°; O2-C3-N4-C5 53°; N4-C5-S6-C7 163°, 10.6
5: C1-O2-C3-N4 -66°; O2-C3-N4-C5 -70°; N4-C5-S6-C7 -3°, 20.3

C#CCC(=O)NC[N+](=O)[O-]:

1: C2-C3-C4-O5 -179°; C3-C4-N6-C7 -171°; C4-N6-C7-N8 80°; N6-C7-N8-O9 3°, 0.0
2: C2-C3-C4-O5 -56°; C3-C4-N6-C7 169°; C4-N6-C7-N8 -78°; N6-C7-N8-O9 174°, 15.6

C=CCC(=O)N[C@@]1(F)C[C@@H]2C[C@H](C(N)=O)[C@@H](OCC)C[C@H]21:

1: C1-C2-C3-C4 130°; C2-C3-C4-O5 35°; C3-C4-N6-C7 -167°; C4-N6-C7-F8 64°; C11-C12-C13-N14 157°; C9 on C10 equatorial; C13 on C12 equatorial; O17 on C16 equatorial; C7 on C21 equatorial; hydrogen bond N14-H···O17 2.15 Å, 0.0
2: C1-C2-C3-C4 -112°; C2-C3-C4-O5 -142°; C3-C4-N6-C7 -173°; C4-N6-C7-F8 66°; C11-C12-C13-N14 127°; C9 on C10 equatorial; C13 on C12 equatorial; O17 on C16 equatorial; C7 on C21 equatorial, 2.1
3: C1-C2-C3-C4 130°; C2-C3-C4-O5 24°; C3-C4-N6-C7 174°; C4-N6-C7-F8 -74°; C11-C12-C13-N14 107°; C9 on C10 equatorial; C13 on C12 equatorial; O17 on C16 equatorial; C7 on C21 equatorial, 7.1
4: C1-C2-C3-C4 -140°; C2-C3-C4-O5 -41°; C3-C4-N6-C7 -3°; C4-N6-C7-F8 61°; C11-C12-C13-N14 138°; C9 on C10 equatorial; C13 on C12 equatorial; O17 on C16 equatorial; C7 on C21 equatorial, 8.6